**Calculated tautomeric equilibria (isolated molecules, 298.15 K, machine-learned potential, ±0.016 eV)**

{"tautomer_a": "COOC(=O)CC=O", "tautomer_b": "COOC(=O)C=CO", "delta_h_a_to_b_ev": -0.136, "delta_g_a_to_b_ev": -0.074, "b_at_equilibrium": 95}
{"tautomer_a": "COOC(=O)CC=O", "tautomer_b": "COOC(O)=CC=O", "delta_h_a_to_b_ev": 0.222, "delta_g_a_to_b_ev": 0.285, "b_at_equilibrium": "<1"}
{"tautomer_a": "COOC(=O)CCCO", "tautomer_b": "COOC(O)=CCCO", "delta_h_a_to_b_ev": 0.895, "delta_g_a_to_b_ev": 0.897, "b_at_equilibrium": "<1"}
{"tautomer_a": "COOC(=O)CCN", "tautomer_b": "COOC(O)=CCN", "delta_h_a_to_b_ev": 0.890, "delta_g_a_to_b_ev": 0.900, "b_at_equilibrium": "<1"}
{"tautomer_a": "COOC(=O)CF", "tautomer_b": "COOC(O)=CF", "delta_h_a_to_b_ev": 0.924, "delta_g_a_to_b_ev": 0.928, "b_at_equilibrium": "<1"}
{"tautomer_a": "COOC(=O)CN", "tautomer_b": "COOC(O)C=N", "delta_h_a_to_b_ev": 0.695, "delta_g_a_to_b_ev": 0.736, "b_at_equilibrium": "<1"}
{"tautomer_a": "COOC(=O)CN", "tautomer_b": "COOC(O)=CN", "delta_h_a_to_b_ev": 1.067, "delta_g_a_to_b_ev": 1.060, "b_at_equilibrium": "<1"}
{"tautomer_a": "COOC(=O)CS", "tautomer_b": "COOC(O)C=S", "delta_h_a_to_b_ev": 0.976, "delta_g_a_to_b_ev": 0.995, "b_at_equilibrium": "<1"}
{"tautomer_a": "COOC(=O)CS", "tautomer_b": "COOC(O)=CS", "delta_h_a_to_b_ev": 0.834, "delta_g_a_to_b_ev": 0.841, "b_at_equilibrium": "<1"}
{"tautomer_a": "COOC(=O)CS(C)=O", "tautomer_b": "COOC(O)=CS(C)=O", "delta_h_a_to_b_ev": 0.655, "delta_g_a_to_b_ev": 0.675, "b_at_equilibrium": "<1"}
{"tautomer_a": "COOC(=O)CSC", "tautomer_b": "COOC(O)=CSC", "delta_h_a_to_b_ev": 0.946, "delta_g_a_to_b_ev": 0.916, "b_at_equilibrium": "<1"}
{"tautomer_a": "COOC(C)=O", "tautomer_b": "C=C(O)OOC", "delta_h_a_to_b_ev": 1.021, "delta_g_a_to_b_ev": 1.036, "b_at_equilibrium": "<1"}
{"tautomer_a": "peroxyacetyl nitrate, CC(=O)OO[N+](=O)[O-]", "tautomer_b": "C=C(O)OO[N+](=O)[O-]", "delta_h_a_to_b_ev": 1.081, "delta_g_a_to_b_ev": 1.116, "b_at_equilibrium": "<1"}
{"tautomer_a": "NCC(=O)OO[N+](=O)[O-]", "tautomer_b": "N=CC(O)OO[N+](=O)[O-]", "delta_h_a_to_b_ev": 0.703, "delta_g_a_to_b_ev": 0.735, "b_at_equilibrium": "<1"}
{"tautomer_a": "O=C(CS)OO[N+](=O)[O-]", "tautomer_b": "O=[N+]([O-])OOC(O)C=S", "delta_h_a_to_b_ev": 0.945, "delta_g_a_to_b_ev": 0.966, "b_at_equilibrium": "<1"}